# Isomers, computed (isolated molecules, 298.15 K)

## C6H13NO2Si (±0.8 kJ/mol)

isomer                                  enthalpy above the lowest of these (kJ/mol)
C[Si](C)(C)[C@@H]1C[C@@H]1[N+](=O)[O-]  3
C[Si](C)(C)[C@@H]1C[C@H]1[N+](=O)[O-]   0

## C11H21NOSi (±1 kJ/mol)

isomer                               enthalpy above the lowest of these (kJ/mol)
C=C[C@@H](CC(C)=O)N/C=C\[Si](C)(C)C  1
C=C[C@@H](CC(C)=O)N/C=C/[Si](C)(C)C  0

## C13H10F3N3O2 (±4 kJ/mol)

isomer                                     enthalpy above the lowest of these (kJ/mol)
C=Cc1ncn(C(=O)c2[nH]ccc2C(F)(F)F)c1C(C)=O  79
COc1ncncc1C(=O)Nc1ccccc1C(F)(F)F           0

## C10H10O3 (±2 kJ/mol)

isomer                     enthalpy above the lowest of these (kJ/mol)
OCCc1ccc(-c2ccco2)o1       150
O=C(C[C@@H]1CO1)Oc1ccccc1  138
CC(=O)O/C=C\c1cccc(O)c1    44
O=C(O)C/C(O)=C/c1ccccc1    0

## C4H4BrF (±1.2 kJ/mol)

isomer           enthalpy above the lowest of these (kJ/mol)
C#C[C@@H](Br)CF  2
C#C[C@@H](F)CBr  0

## C6H9NO (±0.8 kJ/mol)

isomer                     enthalpy above the lowest of these (kJ/mol)
NC1=C[C@@H]([C@H]2CO2)C1   2
NC1=C[C@@H]([C@@H]2CO2)C1  0

## C7H13Cl (±0.8 kJ/mol)

isomer              enthalpy above the lowest of these (kJ/mol)
C/C(Cl)=C\C(C)(C)C  7
C/C(Cl)=C/C(C)(C)C  0

## C9H13N (±0.8 kJ/mol)

isomer             enthalpy above the lowest of these (kJ/mol)
C=C/C=C\N(C)CC#CC  19
C=C/C=C/N(C)CC#CC  0